# Calculated proton affinities (isolated molecules, 298.15 K, ±0.5 kcal/mol)

## FC(F)(F)c1cccc(S)c1Br

ion formed,atom,proton affinity (kcal/mol)
FC(F)(F)c1cccc([SH2+])c1Br,S,183.1

## N#Cc1c(N)cccc1C(N)=O

ion formed,atom,proton affinity (kcal/mol)
N#Cc1c(N)cccc1C(N)=[OH+],O,212.1
N#Cc1c([NH3+])cccc1C(N)=O,N,200.9

## N#Cc1c(S)cccc1S

ion formed,atom,proton affinity (kcal/mol)
[NH+]#Cc1c(S)cccc1S,N,193.8
N#Cc1c(S)cccc1[SH2+],S,181.5

## N#Cc1cccc(C(F)(F)F)c1C1CC1

ion formed,atom,proton affinity (kcal/mol)
[NH+]#Cc1cccc(C(F)(F)F)c1C1CC1,N,193.4

## N#Cc1cccc(CO)c1Cl

ion formed,atom,proton affinity (kcal/mol)
[NH+]#Cc1cccc(CO)c1Cl,N,195.2
N#Cc1cccc(C[OH2+])c1Cl,O,184.8

## NC(=O)c1c(F)cccc1C(=O)O

ion formed,atom,proton affinity (kcal/mol)
NC(=[OH+])c1c(F)cccc1C(=O)O,O,219.7

## NC(=O)c1cccc(C(N)=O)c1C(F)(F)F

ion formed,atom,proton affinity (kcal/mol)
NC(=O)c1cccc(C(N)=[OH+])c1C(F)(F)F,O,209.0